A distorted molecule: computed positions (Å), relaxed positions (Å), forces (eV/Å, ±0.009) and work on the way back, half of force times distance (eV); atoms in the order of the SMILES, hydrogens last

CN(C)CC(=N)C1CCC1:

| atom | x (Å) | y (Å) | z (Å) | x0 (Å) | y0 (Å) | z0 (Å) | Fx (eV/Å) | Fy (eV/Å) | Fz (eV/Å) | work (eV) |
| --- | --- | --- | --- | --- | --- | --- | --- | --- | --- | --- |
| C1 | 0.218 | 0.138 | 3.450 | 0.218 | 0.138 | 3.450 | 0.014 | -0.009 | 0.011 | 0.000 |
| N2 | 0.110 | -0.533 | 2.167 | 0.110 | -0.533 | 2.167 | 0.024 | -0.004 | 0.022 | 0.000 |
| C3 | 1.339 | -1.254 | 1.873 | 1.339 | -1.254 | 1.873 | -0.009 | -0.010 | 0.002 | 0.000 |
| C4 | -0.193 | 0.410 | 1.110 | -0.193 | 0.410 | 1.110 | 0.037 | -0.137 | 0.054 | 0.000 |
| C5 | -0.765 | -0.252 | -0.129 | -0.765 | -0.252 | -0.129 | -0.227 | 0.877 | -0.111 | 0.000 |
| N6 | -1.247 | -1.429 | -0.150 | -1.247 | -1.429 | -0.150 | -0.009 | 0.169 | -0.185 | 0.000 |
| C7 | -0.750 | 0.665 | -1.348 | -0.720 | 0.585 | -1.366 | 1.832 | -5.393 | -1.189 | 0.254 |
| C8 | -1.319 | 0.044 | -2.675 | -1.319 | 0.044 | -2.675 | -0.094 | 0.776 | 0.319 | 0.000 |
| C9 | -0.125 | 0.669 | -3.430 | -0.125 | 0.669 | -3.430 | -0.010 | -0.082 | 0.119 | 0.000 |
| C10 | 0.650 | 0.697 | -2.095 | 0.650 | 0.697 | -2.095 | -0.461 | 0.573 | 0.182 | 0.000 |
| H11 | -0.717 | 0.644 | 3.680 | -0.717 | 0.644 | 3.680 | -0.010 | 0.001 | 0.008 | 0.000 |
| H12 | 0.415 | -0.597 | 4.229 | 0.415 | -0.597 | 4.229 | -0.002 | 0.011 | -0.009 | 0.000 |
| H13 | 1.030 | 0.881 | 3.467 | 1.030 | 0.881 | 3.467 | 0.001 | -0.002 | 0.004 | 0.000 |
| H14 | 1.251 | -1.765 | 0.917 | 1.251 | -1.765 | 0.917 | 0.004 | 0.013 | 0.005 | 0.000 |
| H15 | 1.519 | -1.999 | 2.647 | 1.519 | -1.999 | 2.647 | -0.002 | 0.011 | -0.004 | 0.000 |
| H16 | 2.208 | -0.579 | 1.830 | 2.208 | -0.579 | 1.830 | 0.000 | -0.001 | 0.000 | 0.000 |
| H17 | -0.940 | 1.119 | 1.474 | -0.940 | 1.119 | 1.474 | -0.015 | 0.015 | -0.003 | 0.000 |
| H18 | 0.690 | 1.005 | 0.823 | 0.690 | 1.005 | 0.823 | 0.007 | 0.003 | 0.002 | 0.000 |
| H19 | -1.167 | -1.824 | 0.790 | -1.167 | -1.824 | 0.790 | 0.109 | -0.004 | -0.041 | 0.000 |
| H20 | -1.093 | 1.589 | -1.145 | -1.093 | 1.589 | -1.145 | -1.165 | 3.170 | 0.676 | 0.000 |
| H21 | -2.323 | 0.366 | -2.940 | -2.323 | 0.366 | -2.940 | -0.023 | -0.040 | -0.165 | 0.000 |
| H22 | -1.278 | -1.042 | -2.673 | -1.278 | -1.042 | -2.673 | 0.047 | 0.074 | 0.251 | 0.000 |
| H23 | -0.352 | 1.678 | -3.770 | -0.352 | 1.678 | -3.770 | -0.001 | 0.002 | -0.010 | 0.000 |
| H24 | 0.308 | 0.105 | -4.253 | 0.308 | 0.105 | -4.253 | 0.004 | -0.005 | -0.003 | 0.000 |
| H25 | 1.275 | 1.560 | -1.878 | 1.275 | 1.560 | -1.878 | 0.128 | 0.013 | -0.108 | 0.000 |
| H26 | 1.227 | -0.216 | -1.954 | 1.227 | -0.216 | -1.954 | -0.180 | -0.019 | 0.172 | 0.000 |

Sum of the work: 0.254 eV. Energy above the relaxed shape: 0.240 eV